Calculated positions (bohr), relaxed molecules. Atoms in no particular order

atom	x (bohr)	y (bohr)	z (bohr)
C1	-2.374	5.879	1.982
H2	-3.259	6.685	3.622
C3	-0.198	-1.623	1.586
H4	4.929	-3.580	-0.642
H5	0.174	4.820	-3.549
H6	-1.944	8.767	-0.915
C7	-0.695	2.758	-0.113
C8	-0.595	4.813	-1.668
S9	4.524	-6.069	-0.420
O10	1.119	-0.384	-2.556
C11	0.264	-4.123	1.560
O12	-1.786	3.399	2.138
H13	0.068	-5.096	3.351
H14	0.457	-7.743	-0.091
C15	1.054	-5.831	-0.561
C16	0.133	0.155	-0.521
H17	0.544	-3.578	-3.327
H18	-0.799	-0.790	3.351
O19	0.078	-5.307	-2.927
C20	-1.692	6.847	-0.300

Bonds of each atom but hydrogen, with their lengths:
C1: H2 2.030, O12 2.554, C20 2.571
C3: C11 2.542, C16 2.777, H18 2.042
C7: C8 2.579, O12 2.582, C16 2.762
C8: H5 2.032, C7 2.579, C20 2.686
S9: H4 2.531, C15 3.481
O10: C16 2.325
C11: C3 2.542, H13 2.048, C15 2.835
O12: C1 2.554, C7 2.582
C15: S9 3.481, C11 2.835, H14 2.057, O19 2.612
C16: C3 2.777, C7 2.762, O10 2.325
O19: C15 2.612, H17 1.835
C20: C1 2.571, H6 2.032, C8 2.686

Double bonds: C3=C11, O10=C16
Aromatic bonds: C1:O12, C1:C20, C7:C8, C7:O12, C8:C20

SMILES: O=C(/C=C\[C@@H](O)S)c1ccco1

Atoms in the order of the SMILES: O10, C16, C3, C11, C15, O19, S9, C7, C8, C20, C1, O12

atom	x (bohr)	y (bohr)	z (bohr)
C1	-2.913	-4.874	-0.342
C2	4.360	2.122	-0.039
O3	-3.581	-2.654	1.072
H4	5.610	3.069	-1.374
N5	0.198	3.448	1.163
O6	3.251	-2.285	-0.395
H7	0.979	2.399	-2.511
H8	-3.883	1.328	3.338
O9	7.328	-1.197	-0.020
H10	-6.025	2.342	0.954
H11	-4.151	-5.077	-1.965
H12	-3.150	-6.437	0.958
C13	-4.086	1.773	1.341
H14	-0.963	-4.723	-0.969
C15	-2.360	3.944	0.630
O16	-3.094	5.952	-0.140
H17	7.487	-3.015	-0.086
C18	4.847	-0.680	-0.187
H19	4.851	2.767	1.856
O20	-2.903	-0.395	-2.454
C21	1.652	2.700	-0.588
C22	-3.453	-0.511	-0.246

Bonds of each atom but hydrogen, with their lengths:
C1: O3 2.716, H11 2.051, H12 2.047, H14 2.054
C2: H4 2.059, C18 2.848, H19 2.061, C21 2.823
O3: C1 2.716, C22 2.519
N5: C15 2.660, C21 2.396
O6: C18 2.273
O9: H17 1.826, C18 2.540
C13: H8 2.056, H10 2.057, C15 2.863, C22 2.852
C15: N5 2.660, C13 2.863, O16 2.272
O16: C15 2.272
C18: C2 2.848, O6 2.273, O9 2.540
O20: C22 2.278
C21: C2 2.823, N5 2.396, H7 2.059
C22: O3 2.519, C13 2.852, O20 2.278

Double bonds: N5=C21, O6=C18, C15=O16, O20=C22

SMILES: COC(=O)CC(=O)/N=C/CC(=O)O

Atoms in the order of the SMILES: C1, O3, C22, O20, C13, C15, O16, N5, C21, C2, C18, O6, O9

atom	x (bohr)	y (bohr)	z (bohr)
O1	1.259	4.582	-3.315
H2	0.635	5.791	-4.529
C3	0.969	-3.090	2.254
C4	-1.611	-0.849	-0.606
O5	-2.625	3.064	-4.067
C6	-0.633	2.902	-2.966
C7	0.086	0.956	-1.129
H8	-3.441	-0.832	-1.512
H9	2.544	-2.816	0.956
O10	-1.362	-2.818	0.969
S11	1.425	-0.909	4.833
H12	1.925	1.100	-0.269
H13	0.984	-5.012	2.958
H14	-0.158	-2.071	6.424

Bonds of each atom but hydrogen, with their lengths:
O1: H2 1.823, C6 2.554
C3: H9 2.059, O10 2.676, S11 3.408, H13 2.047
C4: C7 2.532, H8 2.042, O10 2.534
O5: C6 2.282
C6: O1 2.554, O5 2.282, C7 2.771
C7: C4 2.532, C6 2.771, H12 2.035
O10: C3 2.676, C4 2.534
S11: C3 3.408, H14 2.527

Double bonds: C4=C7, O5=C6

SMILES: O=C(O)/C=C/OCS

Atoms in the order of the SMILES: O5, C6, O1, C7, C4, O10, C3, S11

atom	x (bohr)	y (bohr)	z (bohr)
H1	0.229	1.487	2.292
C2	-6.974	0.152	-2.558
H3	-4.599	-4.676	-2.285
H4	3.392	3.751	-2.155
H5	9.315	0.071	1.849
H6	-7.175	3.069	0.366
H7	-8.108	-1.485	-3.092
H8	1.708	-0.433	4.570
H9	7.539	-1.261	4.336
Si10	4.740	0.844	1.223
H11	-6.352	-2.525	1.647
C12	-4.391	-0.692	-1.482
H13	5.170	5.375	0.167
C14	-3.259	-3.120	-2.463
H15	8.094	2.024	4.254
H16	-4.452	0.008	2.750
H17	-3.018	0.835	-1.667
H18	2.223	2.866	4.583
C19	1.969	1.221	3.368
O20	1.279	-0.668	-3.861
H21	4.463	-3.776	0.378
C22	1.773	-2.030	-2.091
C23	-5.592	-0.667	1.179
H24	-2.695	-2.944	-4.436
C25	5.030	3.624	-0.912
C26	7.695	0.371	3.089
H27	5.756	-2.102	-2.237
C28	4.278	-2.090	-0.796
H29	-9.600	0.792	0.763
C30	-7.672	1.086	0.116
H31	-6.974	1.507	-4.104
H32	6.707	3.475	-2.099
S33	-0.500	-4.081	-0.699

Bonds of each atom but hydrogen, with their lengths:
C2: H7 2.062, C12 2.923, C30 2.917, H31 2.056
Si10: C19 3.524, C25 3.517, C26 3.527, C28 3.591
C12: C2 2.923, C14 2.853, H17 2.062, C23 2.920
C14: H3 2.061, C12 2.853, H24 2.060, S33 3.413
C19: H1 2.063, H8 2.061, Si10 3.524, H18 2.061
O20: C22 2.287
C22: O20 2.287, C28 2.821, S33 3.363
C23: H11 2.061, C12 2.920, H16 2.055, C30 2.921
C25: H4 2.060, Si10 3.517, H13 2.062, H32 2.060
C26: H5 2.062, H9 2.060, Si10 3.527, H15 2.061
C28: Si10 3.591, H21 2.063, C22 2.821, H27 2.064
C30: C2 2.917, H6 2.060, C23 2.921, H29 2.055
S33: C14 3.413, C22 3.363

Double bond: O20=C22

SMILES: C[Si](C)(C)CC(=O)SCC1CCC1

Atoms in the order of the SMILES: C25, Si10, C19, C26, C28, C22, O20, S33, C14, C12, C23, C30, C2

atom	x (bohr)	y (bohr)	z (bohr)
H1	5.536	-0.280	0.880
C2	-3.134	-0.731	-7.780
C3	1.358	1.954	4.896
H4	-0.342	3.198	-0.664
H5	-0.742	2.769	8.265
C6	0.089	1.667	-1.947
H7	-6.298	-0.499	-10.662
C8	1.714	-2.433	3.783
C9	-4.830	-0.573	-9.295
O10	-3.439	2.881	-4.218
C11	-0.059	1.305	7.015
C12	-1.468	1.307	-3.929
H13	0.707	-0.603	-6.737
H14	1.773	3.920	4.512
C15	-1.148	-0.775	-5.864
C16	0.301	-3.084	5.895
C17	-0.590	-1.215	7.519
H18	-4.384	2.381	-5.701
H19	-1.685	-1.725	9.166
H20	-0.105	-5.049	6.279
H21	-1.116	-2.590	-4.894
H22	4.186	2.788	0.941
H23	2.401	-3.884	2.515
C24	2.264	0.096	3.265
C25	2.295	0.097	-1.434
C26	3.768	0.769	0.940
O27	2.947	-1.687	-2.751

Bonds of each atom but hydrogen, with their lengths:
C2: C9 2.280, C15 2.760
C3: C11 2.630, H14 2.046, C24 2.633
C6: H4 2.043, C12 2.546, C25 2.756
C8: C16 2.623, H23 2.046, C24 2.639
C9: C2 2.280, H7 2.007
O10: C12 2.539, H18 1.828
C11: C3 2.630, H5 2.043, C17 2.624
C12: C6 2.546, O10 2.539, C15 2.860
C15: C2 2.760, C12 2.860, H13 2.057, H21 2.058
C16: C8 2.623, C17 2.631, H20 2.043
C17: C11 2.624, C16 2.631, H19 2.042
C24: C3 2.633, C8 2.639, C26 2.850
C25: C6 2.756, C26 2.874, O27 2.311
C26: H1 2.057, H22 2.062, C24 2.850, C25 2.874
O27: C25 2.311

Double bonds: C6=C12, C25=O27
Triple bond: C2#C9
Aromatic bonds: C3:C11, C3:C24, C8:C16, C8:C24, C11:C17, C16:C17

SMILES: C#CC/C(O)=C\C(=O)Cc1ccccc1

Atoms in the order of the SMILES: C9, C2, C15, C12, O10, C6, C25, O27, C26, C24, C8, C16, C17, C11, C3

atom	x (bohr)	y (bohr)	z (bohr)
H1	-2.685	-3.110	2.663
C2	3.190	-3.782	-1.474
C3	-4.453	8.793	3.576
C4	-3.193	-2.428	0.792
H5	-3.090	10.010	4.501
H6	-4.253	-3.928	-0.141
H7	4.330	-0.527	0.636
O8	-3.304	6.339	3.518
H9	-4.837	9.439	1.666
C10	3.812	-5.602	-3.244
H11	2.438	-7.024	-3.752
H12	9.790	-3.664	-4.482
C13	-0.798	-2.009	-0.687
C14	4.883	-1.919	-0.750
C15	-4.700	4.575	2.422
C16	6.207	-5.555	-4.328
H17	8.603	-0.442	-1.310
C18	7.266	-1.886	-1.852
H19	-5.164	0.715	-0.944
O20	0.830	-3.951	-0.311
O21	-6.775	4.888	1.533
H22	-6.568	-0.359	1.836
H23	6.720	-6.968	-5.709
C24	7.932	-3.699	-3.636
C25	-4.744	-0.027	0.930
C26	-3.389	1.990	2.407
O27	-0.385	-0.240	-2.042
H28	-6.210	8.724	4.636
O29	-1.449	1.648	3.550

Bonds of each atom but hydrogen, with their lengths:
C2: C10 2.614, C14 2.619, O20 2.636
C3: H5 2.048, O8 2.710, H9 2.053, H28 2.053
C4: H1 2.055, H6 2.060, C13 2.846, C25 2.862
O8: C3 2.710, C15 2.502
C10: C2 2.614, H11 2.042, C16 2.629
C13: C4 2.846, O20 2.562, O27 2.266
C14: C2 2.619, H7 2.041, C18 2.626
C15: O8 2.502, O21 2.279, C26 2.898
C16: C10 2.629, H23 2.041, C24 2.627
C18: C14 2.626, H17 2.041, C24 2.629
O20: C2 2.636, C13 2.562
O21: C15 2.279
C24: H12 2.042, C16 2.627, C18 2.629
C25: C4 2.862, H19 2.059, H22 2.064, C26 2.844
C26: C15 2.898, C25 2.844, O29 2.278
O27: C13 2.266
O29: C26 2.278

Double bonds: C13=O27, C15=O21, C26=O29
Aromatic bonds: C2:C10, C2:C14, C10:C16, C14:C18, C16:C24, C18:C24

SMILES: COC(=O)C(=O)CCC(=O)Oc1ccccc1

Atoms in the order of the SMILES: C3, O8, C15, O21, C26, O29, C25, C4, C13, O27, O20, C2, C14, C18, C24, C16, C10

atom	x (bohr)	y (bohr)	z (bohr)
H1	2.880	-2.164	-3.182
H2	-1.734	-3.094	-2.595
H3	1.650	2.583	4.620
H4	-0.388	-2.414	1.548
H5	-2.411	0.156	-2.876
H6	1.108	-0.987	-5.758
N7	-0.649	-0.901	0.432
H8	-1.655	2.682	5.125
Cl9	0.054	-1.335	5.972
C10	-0.989	-1.204	-2.276
H11	2.167	1.099	-3.378
C12	-0.119	1.593	4.313
C13	1.446	-0.793	-3.738
C14	-0.559	1.406	1.482
O15	-0.802	3.374	0.308

Bonds of each atom but hydrogen, with their lengths:
N7: H4 1.898, C10 2.746, C14 2.536
Cl9: C12 3.370
C10: H2 2.056, H5 2.057, N7 2.746, C13 2.870
C12: H3 2.050, H8 2.051, Cl9 3.370, C14 2.871
C13: H1 2.060, H6 2.057, C10 2.870, H11 2.056
C14: N7 2.536, C12 2.871, O15 2.304
O15: C14 2.304

Double bond: C14=O15

SMILES: CCNC(=O)CCl

Atoms in the order of the SMILES: C13, C10, N7, C14, O15, C12, Cl9

atom	x (bohr)	y (bohr)	z (bohr)
N1	-2.047	-0.859	-2.314
C2	3.715	5.194	1.677
C3	-1.913	-0.051	-4.928
H4	-4.041	-4.087	-3.273
H5	4.232	7.054	1.123
H6	-3.198	-3.865	-0.052
O7	1.287	-0.528	7.427
C8	3.174	3.072	2.300
H9	-0.340	-0.938	-5.944
H10	0.405	-2.804	1.808
H11	0.128	2.181	-1.153
H12	-0.878	-4.690	-2.325
C13	-2.554	-3.519	-1.974
H14	-0.575	2.227	5.557
C15	-0.320	0.234	-0.700
H16	4.117	-0.560	3.583
C17	0.768	-0.856	1.317
H18	-1.668	1.988	-5.001
C19	0.940	0.792	5.608
H20	-3.667	-0.534	-5.887
C21	2.436	0.554	3.155

Bonds of each atom but hydrogen, with their lengths:
N1: C3 2.739, C13 2.729, C15 2.604
C2: H5 2.008, C8 2.277
C3: N1 2.739, H9 2.072, H18 2.055, H20 2.057
O7: C19 2.274
C8: C2 2.277, C21 2.760
C13: N1 2.729, H4 2.055, H6 2.056, H12 2.074
C15: N1 2.604, H11 2.049, C17 2.538
C17: H10 2.041, C15 2.538, C21 2.855
C19: O7 2.274, H14 2.087, C21 2.883
C21: C8 2.760, H16 2.062, C17 2.855, C19 2.883

Double bonds: O7=C19, C15=C17
Triple bond: C2#C8

SMILES: C#C[C@@H](C=O)/C=C/N(C)C

Atoms in the order of the SMILES: C2, C8, C21, C19, O7, C17, C15, N1, C13, C3